# Geometry and vibrations of C#CC[C@@H](C=C)C[C@@H](C=C)C(=O)O, C11H14O2, calculated (isolated molecules, Å, at the energy minimum)

Vibrational wavenumbers, cm⁻¹: 23, 38, 45, 71, 85, 105, 132, 153, 201, 235, 278, 296, 332, 341, 366, 431, 436, 496, 594, 621, 637, 644, 654, 698, 712, 768, 816, 863, 902, 940, 943, 944, 945, 990, 1022, 1025, 1028, 1081, 1114, 1127, 1158, 1182, 1226, 1258, 1279, 1296, 1308, 1321, 1322, 1355, 1369, 1392, 1408, 1466, 1467, 1488, 1492, 1693, 1696, 1812, 2173, 3040, 3049, 3057, 3079, 3094, 3096, 3139, 3141, 3147, 3168, 3235, 3236, 3463, 3764
Zero-point energy: 140.1 kcal/mol
Entropy at 298.15 K (vibrations below 60 cm^-1 counted as 60): 506.1 J/(mol K)
Rotational constants (GHz): 0.936, 0.518, 0.462

27
C#CC[C@@H](C=C)C[C@@H](C=C)C(=O)O C11H14O2
C -0.7844 -1.6005 -0.4475
H -0.3503 0.0608 -1.7077
H -3.8260 1.2010 -2.0641
H 2.7365 -1.5178 -0.7859
O 1.5848 0.8322 2.8867
C -1.7382 -2.1958 1.9712
H 1.3398 -0.6345 0.9758
H -0.2222 1.8051 0.0102
H -2.1143 -2.4282 2.9362
C 2.1293 0.4979 -0.6565
C 2.7724 -0.5248 -1.2159
C -2.2897 0.3415 -0.9058
H 2.1936 1.4877 -1.0933
H -1.3435 -2.1430 -1.2105
H -0.7359 0.6679 1.2537
C -1.3104 -1.9436 0.8726
H 3.3602 -0.3941 -2.1126
C -0.1801 0.7585 0.3179
H -2.1734 1.0674 -2.8803
C -0.8627 -0.0928 -0.7554
C 1.8004 1.3193 1.6479
O 2.2993 2.3961 1.4512
H 1.8915 1.5128 3.4996
C -2.7904 0.8986 -2.0068
H 0.2513 -1.9350 -0.5174
H -2.9293 0.1835 -0.0429
C 1.2917 0.3801 0.5797